Computed enthalpies of isomers (isolated molecules, 298.15 K)

C13H16N2O4 (±0.04 eV)

isomer: enthalpy above the lowest of these (eV)
CN[C@H](O)c1c(NO)cccc1OCc1ccoc1: 3.332
COC(=O)c1cc(/C=N/C2OCCCO2)c(C)cn1: 1.223
CO[C@H]1CNCO[C@@]1(C=O)NC(=O)c1ccccc1: 1.169
CC[C@H]1OCCc2cnc(C(=O)OC)c(C(N)=O)c21: 0.000

C11H12ClNS (±0.03 eV)

C=C[C@H](S/C=C\Cl)c1ccc(N)cc1: 1.392
CS[C@H](Cl)CCc1ccc(C#N)cc1: 0.341
CC(C)(CCl)c1csc2ncccc12: 0.000

C18H14N4S (±0.04 eV)

Cc1ccc2c(CN)cc(C#N)c(Sc3ccn(C#N)c3)c2c1: 0.071
N#Cc1ccc(NCc2cccs2)cc1/C=N/c1cccnc1: 0.000

C6H10N2O3 (±0.02 eV)

C=C(C)COC(=N)C[N+](=O)[O-]: 4.085
C[C@H]1CCN([N+](=O)[O-])C(=O)C1: 3.497
CC(=O)[C@H]1CNC[C@@H]1[N+](=O)[O-]: 3.417
CC(=O)N[C@@H]1C[C@@H]([N+](=O)[O-])C1: 3.281
NCc1occ(CO)c1NO: 3.077
CN(C)CC(=O)O/N=C/C=O: 3.039
CC(=O)C[C@H](CC(N)=O)N=O: 2.105
COC(=O)C[C@](N)(C#N)OC: 1.066
COC(=O)[C@](O)(C#N)CCN: 0.935
C=CCN(NC(C)=O)C(=O)O: 0.906
CO[C@](O)(CC#N)NC(C)=O: 0.283
C=CCNC(=O)NCC(=O)O: 0.000

C11H12N2 (±0.01 eV)

C#CC[C@H]1N[C@H]1c1ccc(N)cc1: 0.022
C#CC[C@H]1N[C@@H]1c1ccc(N)cc1: 0.000

C9H15ClS (±0.009 eV)

C=C[C@H](S/C=C/Cl)C(C)(C)C: 0.046
C=C[C@H](S/C=C\Cl)C(C)(C)C: 0.000